One bond to hydrogen stretched or pressed, calculated positions (Å) and forces (eV/Å, ±0.009). Atoms in the order of the SMILES, hydrogens last

| molecule | bond | relaxed length (Å) | length (Å) | force on H, away from its neighbour (eV/Å) | energy above the relaxed shape (eV) |
| --- | --- | --- | --- | --- | --- |
| C#CC[C@@H]1C[C@@H]1N | C4–H11 | 1.080 | 0.952 | 6.608 | 0.376 |
| C=CO[C@@H](N)/C=C/CN | C1–H10 | 1.078 | 1.185 | -2.849 | 0.170 |
| C=C(C)[C@@H](Br)CC[N+](=O)[O-] | C4–H16 | 1.086 | 1.302 | -4.019 | 0.537 |

C#CC[C@@H]1C[C@@H]1N:

{"atoms": ["C", "C", "C", "C", "C", "C", "N", "H", "H", "H", "H", "H", "H", "H", "H", "H"],
 "positions": [[1.242, -0.062, 2.835], [1.259, 0.157, 1.65], [1.25, 0.393, 0.206], [0.401, -0.621, -0.524], [-0.22, -0.257, -1.844], [-1.083, -0.414, -0.624], [-1.618, 0.793, -0.055], [1.238, -0.247, 3.88], [0.862, 1.392, 0.013], [2.274, 0.358, -0.172], [0.682, -1.524, -0.417], [-0.071, 0.756, -2.186], [-0.271, -1.009, -2.616], [-1.685, -1.314, -0.576], [-2.48, 1.053, -0.513], [-1.816, 0.668, 0.929]],
 "forces": [[-0.002, -0.001, 0.004], [-0.011, -0.008, 0.003], [-0.024, 0.114, -0.052], [-1.902, 6.093, -0.689], [-0.015, 0.024, 0.008], [0.013, 0.061, -0.026], [-0.021, 0.007, -0.011], [0.002, -0.001, 0.002], [0.022, -0.01, 0.017], [-0.005, -0.002, 0.008], [1.94, -6.277, 0.71], [-0.011, 0.007, -0.005], [0.003, 0.001, 0.011], [0.005, -0.014, 0.002], [0.003, 0.002, 0.008], [0.001, 0.003, 0.004]]}

C=CO[C@@H](N)/C=C/CN:

{"atoms": ["C", "C", "O", "C", "N", "C", "C", "C", "N", "H", "H", "H", "H", "H", "H", "H", "H", "H", "H", "H", "H"],
 "positions": [[-2.309, 2.131, 1.655], [-1.89, 0.882, 1.872], [-0.929, 0.184, 1.225], [-0.23, 0.872, 0.179], [0.714, 1.845, 0.65], [0.482, -0.148, -0.655], [0.436, -1.464, -0.461], [1.162, -2.483, -1.296], [1.961, -2.003, -2.411], [-3.188, 2.548, 2.332], [-1.913, 2.781, 0.89], [-2.329, 0.275, 2.653], [-0.978, 1.388, -0.429], [0.271, 2.529, 1.248], [1.445, 1.388, 1.178], [1.072, 0.277, -1.457], [-0.163, -1.852, 0.354], [0.428, -3.193, -1.686], [1.812, -3.068, -0.642], [2.683, -1.375, -2.084], [1.386, -1.475, -3.055]],
 "forces": [[-1.971, 0.935, 1.513], [-0.117, -0.022, 0.128], [0.012, 0.018, -0.024], [0.003, -0.014, -0.003], [0.003, 0.016, -0.007], [-0.007, -0.002, -0.01], [0.009, 0.005, 0.007], [-0.016, 0.007, -0.005], [0.005, -0.004, -0.003], [2.114, -1.006, -1.624], [-0.059, 0.053, 0.031], [0.016, 0.016, -0.019], [0.002, 0.0, 0.0], [-0.002, 0.003, 0.003], [0.002, -0.006, 0.006], [-0.002, -0.001, 0.004], [-0.002, -0.001, -0.003], [0.011, 0.007, 0.002], [-0.001, -0.004, -0.001], [-0.002, 0.0, 0.003], [0.0, -0.006, 0.002]]}

C=C(C)[C@@H](Br)CC[N+](=O)[O-]:

{"atoms": ["C", "C", "C", "C", "Br", "C", "C", "N", "O", "O", "H", "H", "H", "H", "H", "H", "H", "H", "H", "H"],
 "positions": [[0.196, -1.515, 2.118], [0.609, -0.465, 1.406], [2.005, 0.075, 1.495], [-0.345, 0.191, 0.458], [-0.772, 2.006, 1.121], [0.183, 0.294, -0.964], [-0.807, 0.844, -1.963], [-2.0, -0.049, -2.157], [-2.974, 0.46, -2.684], [-1.917, -1.215, -1.806], [-0.816, -1.888, 2.035], [0.862, -2.026, 2.799], [2.546, -0.072, 0.559], [1.995, 1.144, 1.704], [2.557, -0.429, 2.285], [-1.49, -0.429, 0.483], [0.495, -0.706, -1.273], [1.059, 0.941, -0.987], [-0.368, 0.932, -2.954], [-1.216, 1.807, -1.672]],
 "forces": [[0.031, -0.067, 0.065], [-0.219, -0.098, 0.019], [-0.009, 0.024, -0.01], [-3.203, -1.581, 0.085], [0.004, -0.071, -0.026], [-0.213, -0.131, 0.008], [0.003, -0.025, -0.021], [0.005, 0.003, -0.004], [0.001, 0.011, 0.005], [-0.003, -0.034, -0.049], [0.02, 0.021, -0.007], [0.004, 0.012, -0.012], [0.01, 0.002, -0.019], [0.001, 0.005, 0.0], [-0.009, -0.001, -0.003], [3.563, 1.858, -0.095], [-0.004, 0.014, 0.008], [0.02, 0.031, 0.041], [-0.001, 0.006, 0.002], [-0.001, 0.018, 0.011]]}